## Computed isomers (isolated molecules, 298.15 K)

### C8H15NO (±0.5 kcal/mol)

isomer                      enthalpy above the lowest of these (kcal/mol)
C=C(C)CO/C=C/N(C)C          61.4
C1CN[C@@H]2OCCC[C@H]2C1     16.5
C1CC[C@@H]2NCOC[C@H]2C1     15.4
CC(C)C/C=C/CC(N)=O          8.5
C[C@@H]1CCC(=O)[C@H](CN)C1  7.6
CC(C)(C)C/C=C/C(N)=O        5.5
CCC1CCN(C=O)CC1             4.0
CC[C@@H]1CC(=O)N(CC)C1      0.0

### C17H29NO (±0.3 kcal/mol)

isomer                                      enthalpy above the lowest of these (kcal/mol)
CC[C@@H]1CCCC[C@@H]1OCc1ccc(C(C)(C)C)[nH]1  0.9
CC[C@@H]1CCCC[C@H]1OCc1ccc(C(C)(C)C)[nH]1   0.0

### C10H13NO3 (±0.2 kcal/mol)

isomer                    enthalpy above the lowest of these (kcal/mol)
CO/C(Cc1ccco1)=N\CC(C)=O  3.6
CO/C(Cc1ccco1)=N/CC(C)=O  0.0

### C12H20FN3O (±0.3 kcal/mol)

isomer                                   enthalpy above the lowest of these (kcal/mol)
C[C@@H]1CC[C@@](F)(CCCc2nnco2)[C@@H]1CN  2.6
C[C@@H]1CC[C@](F)(CCCc2nnco2)[C@@H]1CN   2.3
C[C@@H]1CC[C@](F)(CCCc2nnco2)[C@H]1CN    0.9
C[C@@H]1CC[C@@](F)(CCCc2nnco2)[C@H]1CN   0.0

### C18H24F2O2 (±0.9 kcal/mol)

isomer                                                       enthalpy above the lowest of these (kcal/mol)
C#CC(=C)[C@@]1(CO)CC[C@@H]2CCC[C@@H]3C[C@H](C(F)F)OC[C@]231  86.1
C[C@@H]1CC[C@@H](CCC(=O)O)[C@](Cc2ccccc2)(C(F)F)C1           0.0

### C9H14N4O5 (±0.3 kcal/mol)

isomer                                  enthalpy above the lowest of these (kcal/mol)
COC(=O)[C@@](O)([C@H]1CCOCOC1)n1ncnn1   0.6
COC(=O)[C@@](O)([C@@H]1CCOCOC1)n1ncnn1  0.0